# Calculated reaction thermochemistry (isolated molecules, 298.15 K, machine-learned potential, ±0.5 kcal/mol)

{"reaction": "CC(C)(F)CO + C = CC(C)(C)F + CO", "reaction_enthalpy_kcal_per_mol": 5.9, "delta_g_kcal_per_mol": 4.5}
{"reaction": "CC(C)(F)CO + ClCl = CC(F)(CO)CCl + Cl", "reaction_enthalpy_kcal_per_mol": -26.1, "delta_g_kcal_per_mol": -25.6}
{"reaction": "CC(C)(F)CO + ClCl = CC(C)(F)C(O)Cl + Cl", "reaction_enthalpy_kcal_per_mol": -31.7, "delta_g_kcal_per_mol": -30.9}
{"reaction": "CC(C)(F)CO = CC(C)(F)C=O + [H][H]", "reaction_enthalpy_kcal_per_mol": 20.7, "delta_g_kcal_per_mol": 11.4}
{"reaction": "CC(C)(F)CS + ClCl = CC(F)(CS)CCl + Cl", "reaction_enthalpy_kcal_per_mol": -27.3, "delta_g_kcal_per_mol": -26.7}
{"reaction": "CC(C)(F)CS + C = CC(C)F + CCS", "reaction_enthalpy_kcal_per_mol": 7.0, "delta_g_kcal_per_mol": 4.5}
{"reaction": "CC(C)(F)CS + ClCl = CC(C)(F)C(S)Cl + Cl", "reaction_enthalpy_kcal_per_mol": -26.1, "delta_g_kcal_per_mol": -25.5}
{"reaction": "CC(C)(F)CS + C = CC(C)(C)F + CS", "reaction_enthalpy_kcal_per_mol": 2.8, "delta_g_kcal_per_mol": 1.4}
{"reaction": "CC(C)(N)CC(F)(F)F + ClCl = CC(N)(CCl)CC(F)(F)F + Cl", "reaction_enthalpy_kcal_per_mol": -28.4, "delta_g_kcal_per_mol": -27.7}
{"reaction": "CC(C)(N)CC(F)(F)F + ClCl = CC(C)(N)C(Cl)C(F)(F)F + Cl", "reaction_enthalpy_kcal_per_mol": -24.6, "delta_g_kcal_per_mol": -23.7}
{"reaction": "CC(C)(N)CC(F)(F)F + C = CC + CC(N)CC(F)(F)F", "reaction_enthalpy_kcal_per_mol": 4.5, "delta_g_kcal_per_mol": 2.9}
{"reaction": "CC(C)(N)CC(N)=O + C = CC + CC(N)CC(N)=O", "reaction_enthalpy_kcal_per_mol": 6.3, "delta_g_kcal_per_mol": 5.0}
{"reaction": "CC(C)(N)CC(N)=O + ClCl = CC(N)(CCl)CC(N)=O + Cl", "reaction_enthalpy_kcal_per_mol": -28.9, "delta_g_kcal_per_mol": -28.4}
{"reaction": "CC(C)(N)CC(N)=O + O = CC(C)(N)CC(=O)O + N", "reaction_enthalpy_kcal_per_mol": 1.1, "delta_g_kcal_per_mol": 1.5}
{"reaction": "CC(C)(N)CC(N)=O + ClCl = CC(C)(N)C(Cl)C(N)=O + Cl", "reaction_enthalpy_kcal_per_mol": -28.1, "delta_g_kcal_per_mol": -27.4}